Isomers, calculated (gas phase, 298.15 K)

**C6H7F3O2 (±0.2 kcal/mol)**

| isomer | ΔH relative to the lowest isomer listed (kcal/mol) |
| --- | --- |
| CC(=O)O/C=C/CC(F)(F)F | 0.4 |
| CC(=O)O/C=C\CC(F)(F)F | 0.0 |

**C8H16 (±0.18 kcal/mol)**

| isomer | ΔH relative to the lowest isomer listed (kcal/mol) |
| --- | --- |
| CC[C@@H]1CC[C@@H]1CC | 1.7 |
| CC[C@@H]1CC[C@H]1CC | 0.0 |

**C7H9NO (±0.4 kcal/mol)**

| isomer | ΔH relative to the lowest isomer listed (kcal/mol) |
| --- | --- |
| N#C[C@@H](O)/C=C/C1CC1 | 21.3 |
| C=C[C@@H](O)/C=C/CC#N | 11.3 |
| C=C(C)/C=C/[C@@H](O)C#N | 8.4 |
| C=C/C=C/[C@@H](O)CC#N | 6.4 |
| C[C@@H](C=O)/C=C/CC#N | 0.0 |

**C5H6ClF3O (±0.2 kcal/mol)**

| isomer | ΔH relative to the lowest isomer listed (kcal/mol) |
| --- | --- |
| C/C(=C/OC(F)(F)F)CCl | 0.5 |
| C/C(=C\OC(F)(F)F)CCl | 0.0 |

**C13H21N3O4 (±0.3 kcal/mol)**

| isomer | ΔH relative to the lowest isomer listed (kcal/mol) |
| --- | --- |
| C[C@@H]1C[C@H](NC(=O)[C@H]2CCCOC2)N(C(=O)C(N)=O)C1 | 3.3 |
| C[C@@H]1C[C@H](NC(=O)[C@@H]2CCCOC2)N(C(=O)C(N)=O)C1 | 2.9 |
| C[C@@H]1C[C@@H](NC(=O)[C@H]2CCCOC2)N(C(=O)C(N)=O)C1 | 2.0 |
| C[C@@H]1C[C@@H](NC(=O)[C@@H]2CCCOC2)N(C(=O)C(N)=O)C1 | 0.0 |

**C7H5N (±0.18 kcal/mol)**

| isomer | ΔH relative to the lowest isomer listed (kcal/mol) |
| --- | --- |
| C#C/C=C\C(=C)C#N | 2.9 |
| C#C/C=C/C(=C)C#N | 0.0 |

**C9H13NOS (±0.5 kcal/mol)**

| isomer | ΔH relative to the lowest isomer listed (kcal/mol) |
| --- | --- |
| C=CC[C@@H](C=C)S/C=C/C(N)=O | 27.9 |
| COc1cccc(NCSC)c1 | 15.6 |
| CCN(C)C(=O)Cc1cccs1 | 0.0 |

**C15H25F3O (±0.3 kcal/mol)**

| isomer | ΔH relative to the lowest isomer listed (kcal/mol) |
| --- | --- |
| CC(C)(COC(F)(F)F)[C@@H]1CCC[C@H]2CCCC[C@@H]21 | 6.9 |
| CC(C)(COC(F)(F)F)[C@@H]1CCC[C@H]2CCCC[C@H]21 | 2.5 |
| CC(C)(COC(F)(F)F)[C@@H]1CCC[C@@H]2CCCC[C@H]21 | 0.5 |
| CC(C)(COC(F)(F)F)[C@@H]1CCC[C@@H]2CCCC[C@@H]21 | 0.0 |